Calculated heats of reaction (isolated molecules, 298.15 K, ±2 to 5 kJ/mol)

reaction	type	heat of reaction (kJ/mol)	ΔG (kJ/mol)
CCOc1cccc(OC)c1 + ClCl ⇌ CCOc1ccc(Cl)c(OC)c1 + Cl	chlorination of the aromatic ring	-115	-112
CCOc1cccc(OC)c1 + ClCl ⇌ CCOc1cc(OC)ccc1Cl + Cl	chlorination of the aromatic ring	-115	-113
CSC(=O)CCl + OO ⇌ CS(=O)C(=O)CCl + O	oxidation of the sulfur atom with hydrogen peroxide	-173	-167
CSC(=O)CCl + C ⇌ CCl + CSC(C)=O	exchange of groups with methane	-5	-12
c1nncc2c1CCN2 + ClCl ⇌ Clc1nncc2c1NCC2 + Cl	chlorination of the aromatic ring	-129	-127
c1nncc2c1CCN2 + O[N+](=O)[O-] ⇌ O=[N+]([O-])c1nncc2c1CCN2 + O	nitration of the aromatic ring with nitric acid	-115	-110
FCBCC1CCC1 + ClCl ⇌ FCBCC1(Cl)CCC1 + Cl	chlorination of a saturated carbon	-144	-139
FCBCC1CCC1 + C ⇌ CBCF + CC1CCC1	exchange of groups with methane	3	-7
C=CCN(C)c1cc(C#N)cn1C(SC)N(C(N)=O)[Si](C)(C)C + C ⇌ C#N + C=CCN(C)c1cc(C)cn1C(SC)N(C(N)=O)[Si](C)(C)C	exchange of groups with methane	58	56
C=CCN(C)c1cc(C#N)cn1C(SC)N(C(N)=O)[Si](C)(C)C + [H][H] ⇌ CCCN(C)c1cc(C#N)cn1C(SC)N(C(N)=O)[Si](C)(C)C	hydrogenation of the C=C bond	-115	-78
O=[N+]([O-])c1ccc(F)cc1 + ClCl ⇌ O=[N+]([O-])c1ccc(F)cc1Cl + Cl	chlorination of the aromatic ring	-89	-89
O=[N+]([O-])c1ccc(F)cc1 + 3 [H][H] ⇌ Nc1ccc(F)cc1 + 2 O	reduction of the nitro group with hydrogen	-455	-443